Bond lengths and angles (calculated, isolated molecules, atoms numbered as in the SMILES, hydrogens last):

COC(C[C@H]1CO1)(OC)[S@@](C)=O

bond	length (Å)
C1-O2	1.429
O2-C3	1.391
C3-C4	1.525
C4-C5	1.502
C5-C6	1.460
C6-O7	1.431
C3-O8	1.389
O8-C9	1.425
C3-S10	1.880
S10-C11	1.796
S10=O12	1.484
O7-C5	1.434

angle	value (degrees)
C1-O2-C3	115.4
O2-C3-C4	116.9
O2-C3-O8	113.5
O2-C3-S10	101.9
C4-C3-O8	106.9
C4-C3-S10	109.2
O8-C3-S10	108.0
C3-C4-C5	115.8
C4-C5-C6	120.2
C4-C5-O7	117.1
C6-C5-O7	59.2
C5-C6-O7	59.5
C6-O7-C5	61.3
C3-O8-C9	116.4

C[S@](=O)/C=C(/c1ccc(C(F)(F)F)cc1)C1CC1

bond	length (Å)
C1-S2	1.798
S2=O3	1.484
S2-C4	1.773
C4=C5	1.342
C5-C6	1.483
C6:C7	1.397
C7:C8	1.388
C8:C9	1.390
C9-C10	1.499
C10-F11	1.341
C10-F12	1.336
C10-F13	1.338
C9:C14	1.391
C14:C15	1.387
C5-C16	1.495
C16-C17	1.504
C17-C18	1.501
C15:C6	1.398
C18-C16	1.504

angle	value (degrees)
C1-S2-O3	106.2
C1-S2-C4	95.1
O3-S2-C4	105.9
S2-C4-C5	124.0
C4-C5-C6	119.7
C4-C5-C16	122.6
C6-C5-C16	117.6
C5-C6-C7	121.3
C5-C6-C15	120.0
C7-C6-C15	118.7
C6-C7-C8	120.8
C7-C8-C9	119.7
C8-C9-C10	120.4
C8-C9-C14	120.3

C=CCCC(=O)OC(C)=O

bond	length (Å)
C1=C2	1.332
C2-C3	1.497
C3-C4	1.533
C4-C5	1.503
C5=O6	1.198
C5-O7	1.367
O7-C8	1.399
C8-C9	1.497
C8=O10	1.191

angle	value (degrees)
C1-C2-C3	124.1
C2-C3-C4	111.6
C3-C4-C5	111.9
C4-C5-O6	126.0
C4-C5-O7	110.1
O6-C5-O7	123.9
C5-O7-C8	122.0
O7-C8-C9	117.3
O7-C8-O10	117.0
C9-C8-O10	125.5

CS[C@H]1C(=O)OC[C@H]1c1ccc(N)cc1

bond	length (Å)
C1-S2	1.803
S2-C3	1.817
C3-C4	1.517
C4=O5	1.197
C4-O6	1.353
O6-C7	1.435
C7-C8	1.527
C8-C9	1.505
C9:C10	1.396
C10:C11	1.384
C11:C12	1.398
C12-N13	1.395
C12:C14	1.393
C14:C15	1.390
C8-C3	1.533
C15:C9	1.392

angle	value (degrees)
C1-S2-C3	99.7
S2-C3-C4	109.0
S2-C3-C8	110.5
C4-C3-C8	101.9
C3-C4-O5	127.8
C3-C4-O6	109.5
O5-C4-O6	122.6
C4-O6-C7	110.0
O6-C7-C8	105.1
C7-C8-C9	116.0
C7-C8-C3	100.6
C9-C8-C3	116.9
C8-C9-C10	119.8
C8-C9-C15	122.4

CSCCc1cccc([N+](=O)[O-])c1

bond	length (Å)
C1-S2	1.804
S2-C3	1.809
C3-C4	1.531
C4-C5	1.502
C5:C6	1.395
C6:C7	1.392
C7:C8	1.389
C8:C9	1.386
C9-N10	1.470
N10=O11	1.222
N10-O12	1.223
C9:C13	1.385
C13:C5	1.393

angle	value (degrees)
C1-S2-C3	101.2
S2-C3-C4	114.8
C3-C4-C5	112.8
C4-C5-C6	121.1
C4-C5-C13	120.0
C6-C5-C13	118.8
C5-C6-C7	121.0
C6-C7-C8	120.4
C7-C8-C9	117.9
C8-C9-N10	118.8
C8-C9-C13	122.7
N10-C9-C13	118.6
C9-N10-O11	117.6
C9-N10-O12	117.6

CP(C)C[Si](C)(C)[C@H]1CC[C@@H]1S(=O)(=O)c1ccc[nH]1

bond	length (Å)
C1-P2	1.837
P2-C3	1.837
P2-C4	1.840
C4-Si5	1.879
Si5-C6	1.866
Si5-C7	1.871
Si5-C8	1.882
C8-C9	1.562
C9-C10	1.543
C10-C11	1.543
C11-S12	1.765
S12=O13	1.441
S12=O14	1.432
S12-C15	1.740
C15:C16	1.379
C16:C17	1.415
C17:C18	1.380
C18:N19	1.359
C11-C8	1.552
N19:C15	1.367

angle	value (degrees)
C1-P2-C3	98.5
C1-P2-C4	100.2
C3-P2-C4	99.7
P2-C4-Si5	117.2
C4-Si5-C6	107.5
C4-Si5-C7	112.2
C4-Si5-C8	109.7
C6-Si5-C7	109.1
C6-Si5-C8	111.2
C7-Si5-C8	107.2
Si5-C8-C9	119.0
Si5-C8-C11	121.6
C9-C8-C11	87.0
C8-C9-C10	89.5